# Calculated binding of pairs of molecules (isolated molecules, best geometry found, against the relaxed molecules far apart, machine-learned potential, ±0.4 kJ/mol)

pair: energy gained on contact (kJ/mol); closest contact
[SiH3][C@@H]1C=COC1 with hydrogen bromide (Br): 22.6; O···H 1.88 Å
O=CC/C=C/F with aniline (Nc1ccccc1): 33.3; O···H 2.38 Å
C=COC[SiH3] with dimethylamine (CNC): 21.8; H···H 2.55 Å
CN(CBr)N=O with acetic acid (CC(=O)O): 32.6; O···H 1.86 Å
CP(C)CCF with pyrrole (c1cc[nH]c1): 26.7; F···H 2.23 Å
O=C1OC[C@@H]1O with OC=O: 63.6; O···H 1.74 Å
CC(=S)C(C)C with hydrogen sulfide (S): 13.6; H···H 2.52 Å
O=[N+]([O-])C[SiH3] with c1cnc[nH]1: 30.1; H···C 2.69 Å
NC1=CCCC1 with uracil (O=c1cc[nH]c(=O)[nH]1): 46.5; N···H 1.96 Å
CC(=O)NCO with acetylene (C#C): 20.0; O···H 2.27 Å
SCCCBr with fluoromethane (CF): 9.2; H···F 2.51 Å
C#CCCC#N with chloromethane (CCl): 15.4; N···H 2.73 Å

16
[SiH3][C@@H]1C=COC1 and Br, energy gained on contact 22.6 kJ/mol
Si 0.192 1.020 -1.674
C 0.724 -0.476 -0.656
C -0.421 -1.452 -0.523
C -0.909 -1.376 0.712
O -0.225 -0.512 1.536
C 0.991 -0.161 0.828
H -0.929 1.685 -0.983
H 1.317 1.967 -1.816
H -0.240 0.568 -3.011
H 1.605 -0.931 -1.110
H -0.832 -2.048 -1.320
H -1.760 -1.859 1.162
H 1.791 -0.786 1.226
H 1.202 0.883 1.051
Br -1.460 2.404 2.457
H -1.045 1.073 2.122

25
O=CC/C=C/F and Nc1ccccc1, energy gained on contact 33.3 kJ/mol
O -0.081 1.397 2.415
C 0.864 1.300 1.668
C 1.547 0.005 1.317
C 0.948 -1.186 1.988
C 0.637 -2.280 1.311
F 0.104 -3.355 1.915
H 1.301 2.196 1.197
H 2.601 0.131 1.590
H 1.526 -0.088 0.227
H 0.762 -1.149 3.052
H 0.762 -2.421 0.247
N -2.309 0.268 0.531
C -1.408 0.344 -0.525
C -0.828 1.568 -0.875
C 0.063 1.648 -1.939
C 0.387 0.517 -2.681
C -0.208 -0.697 -2.351
C -1.097 -0.786 -1.288
H -2.413 -0.661 0.905
H -2.115 0.923 1.274
H -1.084 2.455 -0.309
H 0.501 2.604 -2.191
H 1.078 0.583 -3.509
H 0.018 -1.584 -2.928
H -1.556 -1.734 -1.040

23
C=COC[SiH3] and CNC, energy gained on contact 21.8 kJ/mol
C 0.586 -2.949 3.577
C -0.500 -2.498 2.947
O -0.555 -1.705 1.854
C 0.699 -1.298 1.303
Si 0.349 -0.175 -0.186
H 0.451 -3.578 4.443
H 1.591 -2.718 3.263
H -1.497 -2.747 3.283
H 1.283 -0.773 2.067
H 1.277 -2.183 1.011
H -0.373 0.982 0.377
H 1.701 0.147 -0.687
H -0.457 -1.001 -1.102
C 0.532 2.696 -1.933
N -0.116 1.419 -2.190
C -1.555 1.555 -2.350
H 1.608 2.553 -1.868
H 0.182 3.075 -0.972
H 0.317 3.451 -2.697
H 0.281 0.996 -3.019
H -1.990 0.584 -2.581
H -1.835 2.268 -3.132
H -1.980 1.899 -1.407